Proton affinities of COC=CP, computed (gas phase, 298.15 K, machine-learned potential, ±0.4 kcal/mol)

ion formed   atom  proton affinity (kcal/mol)
COC=C[PH3+]  P     212.9
C[OH+]C=CP   O     181.8